## Computed enthalpies of isomers (gas phase, 298.15 K)

### C7H11NO5 (±1 kJ/mol)

| isomer | ΔH relative to the lowest isomer listed (kJ/mol) |
| --- | --- |
| CO/C(CC(=O)O)=N/CCC(=O)O | 0.0 |
| CO/C(CC(=O)O)=N\CCC(=O)O | 17.1 |

### C10H13N (±2 kJ/mol)

| isomer | ΔH relative to the lowest isomer listed (kJ/mol) |
| --- | --- |
| CNc1cccc2c1CCC2 | 0.0 |
| Cc1ccc(/C=C/CN)cc1 | 51.0 |

### C10H9F3O (±1 kJ/mol)

| isomer | ΔH relative to the lowest isomer listed (kJ/mol) |
| --- | --- |
| O[C@@H](/C=C/c1ccc(F)cc1)C(F)F | 0.0 |
| O[C@@H](/C=C\c1ccc(F)cc1)C(F)F | 9.6 |